## Calculated enthalpies of homolysis (gas phase, 298.15 K, ±0.02 eV)

### NC(=O)CC(=S)Oc1ccccc1

bond  radicals formed                                enthalpy of homolysis (eV)
C-H   NC(=O)CC(=S)Oc1cc[c]cc1 + hydrogen atom, [H]   4.921
N-H   [NH]C(=O)CC(=S)Oc1ccccc1 + hydrogen atom, [H]  4.914
C-H   NC(=O)CC(=S)Oc1c[c]ccc1 + hydrogen atom, [H]   4.906
C-H   NC(=O)CC(=S)Oc1[c]cccc1 + hydrogen atom, [H]   4.804
C-N   amino radical, [NH2] + O=[C]CC(=S)Oc1ccccc1    4.306
C-H   NC(=O)[CH]C(=S)Oc1ccccc1 + hydrogen atom, [H]  3.971
C-C   [CH2]C(N)=O + S=[C]Oc1ccccc1                   3.690
C-C   N[C]=O + [CH2]C(=S)Oc1ccccc1                   3.270
C-O   NC(=O)CC([O])=S + phenyl radical, [c]1ccccc1   3.245
C-O   NC(=O)C[C]=S + phenoxy radical, [O]c1ccccc1    3.090

### NC(=O)CC(=S)c1ccccc1

bond  radicals formed                               enthalpy of homolysis (eV)
N-H   [NH]C(=O)CC(=S)c1ccccc1 + hydrogen atom, [H]  4.974
C-H   NC(=O)CC(=S)c1cc[c]cc1 + hydrogen atom, [H]   4.893
C-H   NC(=O)CC(=S)c1[c]cccc1 + hydrogen atom, [H]   4.891
C-H   NC(=O)CC(=S)c1c[c]ccc1 + hydrogen atom, [H]   4.891
C-N   amino radical, [NH2] + O=[C]CC(=S)c1ccccc1    4.429
C-C   NC(=O)C[C]=S + phenyl radical, [c]1ccccc1     4.362
C-H   NC(=O)[CH]C(=S)c1ccccc1 + hydrogen atom, [H]  3.720
C-C   [CH2]C(N)=O + S=[C]c1ccccc1                   3.490
C-C   N[C]=O + [CH2]C(=S)c1ccccc1                   3.087

### NC(=O)CC=S

bond  radicals formed                     enthalpy of homolysis (eV)
N-H   [NH]C(=O)CC=S + hydrogen atom, [H]  4.899
C-N   amino radical, [NH2] + O=[C]CC=S    4.292
C-H   NC(=O)C[C]=S + hydrogen atom, [H]   3.950
C-C   [CH2]C(N)=O + [CH]=S                3.504
C-H   NC(=O)[CH]C=S + hydrogen atom, [H]  3.431
C-C   N[C]=O + [CH2]C=S                   2.891

### NC(=S)CCO

bond  radicals formed                        enthalpy of homolysis (eV)
O-H   NC(=S)CC[O] + hydrogen atom, [H]       4.600
C-N   amino radical, [NH2] + OCC[C]=S        4.298
N-H   [NH]C(=S)CCO + hydrogen atom, [H]      4.233
C-O   [CH2]CC(N)=S + hydroxyl radical, [OH]  4.201
C-H   NC(=S)C[CH]O + hydrogen atom, [H]      4.101
C-H   NC(=S)[CH]CO + hydrogen atom, [H]      3.942
C-C   N[C]=S + [CH2]CO                       3.801
C-C   [CH2]C(N)=S + [CH2]O                   3.452